## Enthalpies of isomers (calculated, isolated molecules, 298.15 K)

### C10H13N (±0.9 kJ/mol)

isomer	ΔH relative to the lowest isomer listed (kJ/mol)
CCC/N=C\c1ccccc1	24.7
CCC/N=C/c1ccccc1	0.0

### C6H8Cl2O2 (±0.8 kJ/mol)

isomer	ΔH relative to the lowest isomer listed (kJ/mol)
O=C(/C=C(/O)CCl)CCCl	31.0
O=C(/C=C(\O)CCl)CCCl	0.0

### C14H18SSi (±3 kJ/mol)

isomer	ΔH relative to the lowest isomer listed (kJ/mol)
C[Si](C)(C)[C@H](c1ccccc1)c1cccs1	22.9
C[Si](C)(C)Cc1cccc(-c2cccs2)c1	0.0

### C10H13NO3 (±3 kJ/mol)

isomer	ΔH relative to the lowest isomer listed (kJ/mol)
CO[C@](/C=N/O)(CO)c1ccccc1	219.2
CC(C)(C)[C@H](C=O)C(=O)c1ccon1	164.7
COc1ccc(CC(=N)OCO)cc1	43.0
COCOC(=O)[C@H](N)c1ccccc1	24.4
CC(=O)N[C@@H]1C=C[C@H](OC(C)=O)C=C1	0.0

### C7H10F3NO (±0.9 kJ/mol)

isomer	ΔH relative to the lowest isomer listed (kJ/mol)
CC(=O)/C=C\N(C)CC(F)(F)F	20.2
CC(=O)/C=C/N(C)CC(F)(F)F	0.0

### C7H9N5O (±1 kJ/mol)

isomer	ΔH relative to the lowest isomer listed (kJ/mol)
COc1nnc(N(C)/C=C\C#N)[nH]1	7.5
COc1nnc(N(C)/C=C/C#N)[nH]1	0.0